## Conformers (calculated, isolated molecules, atoms numbered as in the SMILES, hydrogens last, ±0.1 kcal/mol)

### CS[C@H]1CCN(C2CC2)C(=O)C1

conformer	shape	relative energy (kcal/mol)
1	C1-S2-C3-C4 175°; C5-N6-C7-C8 66°	0.00
2	C1-S2-C3-C4 174°; C5-N6-C7-C8 -67°	0.14
3	C1-S2-C3-C4 62°; C5-N6-C7-C8 -136°	0.36
4	C1-S2-C3-C4 -63°; C5-N6-C7-C8 135°	0.66
5	C1-S2-C3-C4 180°; C5-N6-C7-C8 -58°	0.85

### CS[C@H]1CCN(C=O)C(=O)C1

conformer	shape	relative energy (kcal/mol)
1	C1-S2-C3-C4 72°; C5-N6-C7-O8 1°	0.00
2	C1-S2-C3-C4 -58°; C5-N6-C7-O8 1°	0.64
3	C1-S2-C3-C4 71°; C5-N6-C7-O8 3°	1.41
4	C1-S2-C3-C4 -90°; C5-N6-C7-O8 -1°	1.51
5	C1-S2-C3-C4 -72°; C5-N6-C7-O8 -3°	1.73

### CS[C@H]1CCN(O)C(=O)C1

conformer	shape	relative energy (kcal/mol)
1	C1-S2-C3-C4 175°; C5-N6-O7-H19 -161°; hydrogen bond O7-H···O9 1.91 Å	0.00
2	C1-S2-C3-C4 70°; C5-N6-O7-H19 -160°; hydrogen bond O7-H···O9 1.91 Å	0.09
3	C1-S2-C3-C4 -60°; C5-N6-O7-H19 -159°; hydrogen bond O7-H···O9 1.91 Å	0.62

### CS[C@H]1CCN(SC)C(=O)C1

conformer	shape	relative energy (kcal/mol)
1	C1-S2-C3-C4 174°; C5-N6-S7-C8 -97°	0.00
2	C1-S2-C3-C4 71°; C5-N6-S7-C8 -96°	0.06
3	C1-S2-C3-C4 178°; C5-N6-S7-C8 112°	0.30
4	C1-S2-C3-C4 72°; C5-N6-S7-C8 110°	0.35
5	C1-S2-C3-C4 -61°; C5-N6-S7-C8 -96°	0.58